**Tautomeric equilibria (computed, gas phase, 298.15 K, from a machine-learned potential, ±0.4 kcal/mol)**

tautomer A,tautomer B,ΔH (A to B) (kcal/mol),ΔG (A to B) (kcal/mol)
Nc1ncnn1C(F)F,N=c1[nH]cnn1C(F)F,12.6,12.5
Nc1ncnn1C(F)F,N=c1nc[nH]n1C(F)F,21.5,21.8
Nc1ncon1,N=c1nco[nH]1,20.9,20.9
Nc1nn[nH]n1,N=c1nn[nH][nH]1,30.2,30.3
Nc1nn[nH]n1,Nc1nnn[nH]1,2.6,2.4
Nc1nn[nH]n1,N=c1[nH]nn[nH]1,13.4,12.9
Nc1nnc(C(=O)O)s1,N=C1N=NC(=C(O)O)S1,32.9,33.0
Nc1nnc(C(=O)O)s1,N=C1N=NC(C(=O)O)S1,25.4,25.0
Nc1nnc(C(=O)O)s1,N=c1[nH]nc(C(=O)O)s1,7.1,6.9